## Enthalpies of isomers (calculated, isolated molecules, 298.15 K)

### C7H15NS (±0.8 kJ/mol)

isomer: enthalpy above the lowest of these (kJ/mol)
CC(C)(C)C/N=C/CS: 0
CC(C)(C)C/N=C\CS: 17

### C5H6F3NO3 (±0.9 kJ/mol)

COC(=O)C/C(=N\O)C(F)(F)F: 0
COC(=O)C/C(=N/O)C(F)(F)F: 11

### C8H9N3O2 (±1 kJ/mol)

C/N=N/Cc1ccc([N+](=O)[O-])cc1: 0
C/N=N\Cc1ccc([N+](=O)[O-])cc1: 37

### C12H14O4 (±1.1 kJ/mol)

CO/C=C/C(=O)OCc1ccc(OC)cc1: 0
CO/C=C\C(=O)OCc1ccc(OC)cc1: 23

### C5H7NO2 (±1.5 kJ/mol)

O=C(O)N1C=CCC1: 0
CC(=O)N/C=C\C=O: 21
CC(=O)C1=NCCO1: 84
NCc1cocc1O: 113
CC(=O)N1C[C@@H]1C=O: 148
NCC#CCC(=O)O: 149
N#CC[C@@H](O)[C@H]1CO1: 172
CC(=O)N[C@@H]1C=C1O: 206
NC[C@@H]1C=C1C(=O)O: 220
C=CC/C(C=O)=N\O: 259
N#CC/C=C/COO: 375
C#CC[C@@H](C)[N+](=O)[O-]: 430

### C10H8O3 (±2 kJ/mol)

O=C1C[C@@H](c2ccccc2)C(=O)O1: 0
C#C[C@@H]1C(=O)OC[C@H]1c1ccco1: 282